Computed proton affinities (gas phase, 298.15 K, from a machine-learned potential, ±2 kJ/mol)

**CSc1ccc(C(C)C)[nH]1**

| ion formed | atom | proton affinity (kJ/mol) |
| --- | --- | --- |
| C[SH+]c1ccc(C(C)C)[nH]1 | S | 846 |

**CSc1ccc(C)[nH]1**

| ion formed | atom | proton affinity (kJ/mol) |
| --- | --- | --- |
| C[SH+]c1ccc(C)[nH]1 | S | 853 |

**CSc1ccc(N(C)C)[nH]1**

| ion formed | atom | proton affinity (kJ/mol) |
| --- | --- | --- |
| CSc1ccc([NH+](C)C)[nH]1 | N | 918 |
| C[SH+]c1ccc(N(C)C)[nH]1 | S | 868 |

**CSc1ccc(O)[nH]1**

| ion formed | atom | proton affinity (kJ/mol) |
| --- | --- | --- |
| C[SH+]c1ccc(O)[nH]1 | S | 857 |
| CSc1ccc([OH2+])[nH]1 | O | 731 |

**Cc1ccc(-c2ccc(N)[nH]2)cc1**

| ion formed | atom | proton affinity (kJ/mol) |
| --- | --- | --- |
| Cc1ccc(-c2ccc([NH3+])[nH]2)cc1 | N | 877 |